**Reaction enthalpies from bond strengths, calculated (gas phase, 298.15 K, bond dissociation enthalpies in kJ/mol, ±2 kJ/mol)**

NCC1CCCC(C2CC2)C1 + hydrogen sulfide, S -> SC1CCCC(C2CC2)C1 + methylamine, CN: ΔH 19 kJ/mol
  broken: C-C in NCC1CCCC(C2CC2)C1 341, S-H in hydrogen sulfide, S 380
  formed: C-S in SC1CCCC(C2CC2)C1 314, C-H in methylamine, CN 388

NCC1CCCC(CN)C1 + hydrogen sulfide, S -> NS + CC1CCCC(CN)C1: ΔH 33 kJ/mol
  broken: N-C in NCC1CCCC(CN)C1 359, S-H in hydrogen sulfide, S 380
  formed: N-S in NS 279, C-H in CC1CCCC(CN)C1 427

NCC1CCCC(S)C1 + hydrogen sulfide, S -> NCC1CCCC(S)C1S + hydrogen, [H][H]: ΔH 47 kJ/mol
  broken: C-H in NCC1CCCC(S)C1 417, S-H in hydrogen sulfide, S 380
  formed: C-S in NCC1CCCC(S)C1S 315, H-H in hydrogen, [H][H] 435